Bond dissociation enthalpies, calculated (gas phase, 298.15 K, ±0.6 kcal/mol)

**CC(=O)N1CCC(C#N)CC1=O**

bond: radicals formed | bond dissociation enthalpy (kcal/mol)
C-C: methyl radical, [CH3] + N#CC1CCN([C]=O)C(=O)C1 | 89.3
C-N: acetyl radical, C[C]=O + N#CC1CC[N]C(=O)C1 | 95.9
C-C: CC(=O)N1CC[CH]CC1=O + [C]#N | 115.9
C-H: [CH2]C(=O)N1CCC(C#N)CC1=O + hydrogen atom, [H] | 97.7
C-H: CC(=O)N1[CH]CC(C#N)CC1=O + hydrogen atom, [H] | 94.1
C-H: CC(=O)N1C[CH]C(C#N)CC1=O + hydrogen atom, [H] | 100.1
C-H: CC(=O)N1CC[C](C#N)CC1=O + hydrogen atom, [H] | 88.9
C-H: CC(=O)N1CCC(C#N)[CH]C1=O + hydrogen atom, [H] | 94.3

**O=[N+]([O-])c1cccc(S(=O)(=O)NCS)c1**

C-S: O=[N+]([O-])c1c[c]ccc1 + O=[S](=O)NCS | 84.5
N-S: O=[N+]([O-])c1cccc([S](=O)=O)c1 + [NH]CS | 74.1
C-N: [NH]S(=O)(=O)c1cccc([N+](=O)[O-])c1 + [CH2]S | 83.6
C-S: [CH2]NS(=O)(=O)c1cccc([N+](=O)[O-])c1 + sulfanyl radical, [SH] | 69.9
C-H: O=[N+]([O-])c1[c]ccc(S(=O)(=O)NCS)c1 + hydrogen atom, [H] | 116.1
C-H: O=[N+]([O-])c1c[c]cc(S(=O)(=O)NCS)c1 + hydrogen atom, [H] | 114.0
C-H: O=[N+]([O-])c1cc[c]c(S(=O)(=O)NCS)c1 + hydrogen atom, [H] | 115.2
N-H: O=[N+]([O-])c1cccc(S(=O)(=O)[N]CS)c1 + hydrogen atom, [H] | 102.9
C-H: O=[N+]([O-])c1cccc(S(=O)(=O)N[CH]S)c1 + hydrogen atom, [H] | 92.5
S-H: O=[N+]([O-])c1cccc(S(=O)(=O)NC[S])c1 + hydrogen atom, [H] | 88.6
C-H: O=[N+]([O-])c1[c]c(S(=O)(=O)NCS)ccc1 + hydrogen atom, [H] | 117.0
C-N: O=[N+][O-] + O=S(=O)(NCS)c1c[c]ccc1 | 71.8